Computed bond dissociation enthalpies (isolated molecules, 298.15 K, from a machine-learned potential, ±0.02 eV):

CC(=O)OC(CO)CO

| bond | radicals formed | bond dissociation enthalpy (eV) |
| --- | --- | --- |
| O-H | CC(=O)OC(C[O])CO + hydrogen atom, [H] | 4.609 |
| C-H | CC(=O)O[C](CO)CO + hydrogen atom, [H] | 4.344 |
| C-H | [CH2]C(=O)OC(CO)CO + hydrogen atom, [H] | 4.325 |
| C-O | acetyl radical, C[C]=O + [O]C(CO)CO | 4.318 |
| C-O | [CH2]C(CO)OC(C)=O + hydroxyl radical, [OH] | 4.137 |
| C-C | methyl radical, [CH3] + O=[C]OC(CO)CO | 4.113 |
| C-H | CC(=O)OC([CH]O)CO + hydrogen atom, [H] | 3.967 |
| C-O | CC([O])=O + OC[CH]CO | 3.947 |
| C-C | CC(=O)O[CH]CO + [CH2]O | 3.797 |

CC#CCOC(C)=O

| bond | radicals formed | bond dissociation enthalpy (eV) |
| --- | --- | --- |
| C-C | methyl radical, [CH3] + [C]#CCOC(C)=O | 5.485 |
| C-C | [C]#CC + [CH2]OC(C)=O | 5.246 |
| C-O | CC#CC[O] + acetyl radical, C[C]=O | 4.330 |
| C-H | [CH2]C(=O)OCC#CC + hydrogen atom, [H] | 4.272 |
| C-C | CC#CCO[C]=O + methyl radical, [CH3] | 4.091 |
| C-H | [CH2]C#CCOC(C)=O + hydrogen atom, [H] | 3.961 |
| C-H | CC#C[CH]OC(C)=O + hydrogen atom, [H] | 3.783 |
| C-O | [CH2]C#CC + CC([O])=O | 3.229 |

CC(=S)OCCN

| bond | radicals formed | bond dissociation enthalpy (eV) |
| --- | --- | --- |
| N-H | CC(=S)OCC[NH] + hydrogen atom, [H] | 4.380 |
| C-H | CC(=S)O[CH]CN + hydrogen atom, [H] | 4.262 |
| C-O | C[C]=S + NCC[O] | 4.137 |
| C-H | CC(=S)OC[CH]N + hydrogen atom, [H] | 3.969 |
| C-H | [CH2]C(=S)OCCN + hydrogen atom, [H] | 3.969 |
| C-C | methyl radical, [CH3] + NCCO[C]=S | 3.902 |
| C-N | [CH2]COC(C)=S + amino radical, [NH2] | 3.767 |
| C-C | [CH2]OC(C)=S + [CH2]N | 3.598 |
| C-O | CC([O])=S + [CH2]CN | 2.844 |

CC(=O)c1cncnc1

| bond | radicals formed | bond dissociation enthalpy (eV) |
| --- | --- | --- |
| C-H | CC(=O)c1cn[c]nc1 + hydrogen atom, [H] | 4.738 |
| C-H | CC(=O)c1[c]ncnc1 + hydrogen atom, [H] | 4.580 |
| C-C | acetyl radical, C[C]=O + [c]1cncnc1 | 4.236 |
| C-H | [CH2]C(=O)c1cncnc1 + hydrogen atom, [H] | 4.188 |
| C-C | methyl radical, [CH3] + O=[C]c1cncnc1 | 3.727 |

OCc1cccc(S)n1

| bond | radicals formed | bond dissociation enthalpy (eV) |
| --- | --- | --- |
| C-H | OCc1cc[c]c(S)n1 + hydrogen atom, [H] | 4.964 |
| C-H | OCc1[c]ccc(S)n1 + hydrogen atom, [H] | 4.954 |
| C-H | OCc1c[c]cc(S)n1 + hydrogen atom, [H] | 4.878 |
| O-H | [O]Cc1cccc(S)n1 + hydrogen atom, [H] | 4.598 |
| C-C | [CH2]O + Sc1ccc[c]n1 | 4.244 |
| C-S | OCc1ccc[c]n1 + sulfanyl radical, [SH] | 3.712 |
| S-H | OCc1cccc([S])n1 + hydrogen atom, [H] | 3.700 |
| C-O | hydroxyl radical, [OH] + [CH2]c1cccc(S)n1 | 3.635 |
| C-H | O[CH]c1cccc(S)n1 + hydrogen atom, [H] | 3.438 |

ONc1c[nH]cn1

| bond | radicals formed | bond dissociation enthalpy (eV) |
| --- | --- | --- |
| C-H | ONc1c[nH][c]n1 + hydrogen atom, [H] | 5.088 |
| C-H | ONc1[c][nH]cn1 + hydrogen atom, [H] | 4.933 |
| C-N | [NH]O + [c]1c[nH]cn1 | 3.872 |
| N-H | ONC1=C[N]C=N1 + hydrogen atom, [H] | 3.664 |
| N-H | O[N]c1c[nH]cn1 + hydrogen atom, [H] | 3.194 |
| O-H | [O]Nc1c[nH]cn1 + hydrogen atom, [H] | 3.102 |
| N-O | hydroxyl radical, [OH] + [NH]c1c[nH]cn1 | 2.019 |